Effects of one substituent (computed, gas phase, 298.15 K, ±0.02 eV)

Bond dissociation enthalpy

substituent: molecule | product | bond dissociation enthalpy (eV)
formyl: O=CCC#CCCl | [CH2]C=O + [C]#CCCl | 5.081
methylthio: CSCC#CCCl | [CH2]SC + [C]#CCCl | 5.084
amino: NCC#CCCl | [CH2]N + [C]#CCCl | 5.103
acetyl: CC(=O)CC#CCCl | [CH2]C(C)=O + [C]#CCCl | 5.166
carboxy: O=C(O)CC#CCCl | [CH2]C(=O)O + [C]#CCCl | 5.175
methoxycarbonyl: COC(=O)CC#CCCl | [CH2]C(=O)OC + [C]#CCCl | 5.184
methoxy: COCC#CCCl | [CH2]OC + [C]#CCCl | 5.213
acetoxy: CC(=O)OCC#CCCl | [CH2]OC(C)=O + [C]#CCCl | 5.288
fluoro: FCC#CCCl | [CH2]F + [C]#CCCl | 5.352
methyl: CCC#CCCl | [CH2]C + [C]#CCCl | 5.437
ethyl: CCCC#CCCl | [CH2]CC + [C]#CCCl | 5.471
methylsulfonyl: CS(=O)(=O)CC#CCCl | [CH2]S(C)(=O)=O + [C]#CCCl | 5.499
H: CC#CCCl | [CH3] + [C]#CCCl | 5.499
hydroxymethyl: OCCC#CCCl | [CH2]CO + [C]#CCCl | 5.513
tert-butyl: CC(C)(C)CC#CCCl | [CH2]C(C)(C)C + [C]#CCCl | 5.531

tert-butyl: CC(C)(C)COC(=O)CC(F)(F)F | CC(C)(C)COC(=O)[CH]C(F)(F)F + [H] | 4.314
amino: NCOC(=O)CC(F)(F)F | NCOC(=O)[CH]C(F)(F)F + [H] | 4.320
benzyl: O=C(CC(F)(F)F)OCCc1ccccc1 | O=C([CH]C(F)(F)F)OCCc1ccccc1 + [H] | 4.333
chloro: O=C(CC(F)(F)F)OCCl | O=C([CH]C(F)(F)F)OCCl + [H] | 4.335
fluoro: O=C(CC(F)(F)F)OCF | O=C([CH]C(F)(F)F)OCF + [H] | 4.335
dimethylamino: CN(C)COC(=O)CC(F)(F)F | CN(C)COC(=O)[CH]C(F)(F)F + [H] | 4.336
ethyl: CCCOC(=O)CC(F)(F)F | CCCOC(=O)[CH]C(F)(F)F + [H] | 4.338
cyclopropyl: O=C(CC(F)(F)F)OCC1CC1 | O=C([CH]C(F)(F)F)OCC1CC1 + [H] | 4.339
cyano: N#CCOC(=O)CC(F)(F)F | N#CCOC(=O)[CH]C(F)(F)F + [H] | 4.339
methyl: CCOC(=O)CC(F)(F)F | CCOC(=O)[CH]C(F)(F)F + [H] | 4.339
H: COC(=O)CC(F)(F)F | COC(=O)[CH]C(F)(F)F + [H] | 4.340
hydroxy: O=C(CC(F)(F)F)OCO | O=C([CH]C(F)(F)F)OCO + [H] | 4.341
vinyl: C=CCOC(=O)CC(F)(F)F | C=CCOC(=O)[CH]C(F)(F)F + [H] | 4.343
mercapto: O=C(CC(F)(F)F)OCS | O=C([CH]C(F)(F)F)OCS + [H] | 4.343
ethynyl: C#CCOC(=O)CC(F)(F)F | C#CCOC(=O)[CH]C(F)(F)F + [H] | 4.344
phenyl: O=C(CC(F)(F)F)OCc1ccccc1 | O=C([CH]C(F)(F)F)OCc1ccccc1 + [H] | 4.344
acetamido: CC(=O)NCOC(=O)CC(F)(F)F | CC(=O)NCOC(=O)[CH]C(F)(F)F + [H] | 4.344
isopropyl: CC(C)COC(=O)CC(F)(F)F | CC(C)COC(=O)[CH]C(F)(F)F + [H] | 4.346
aminomethyl: NCCOC(=O)CC(F)(F)F | NCCOC(=O)[CH]C(F)(F)F + [H] | 4.348
trifluoromethyl: O=C(CC(F)(F)F)OCC(F)(F)F | O=C([CH]C(F)(F)F)OCC(F)(F)F + [H] | 4.350
nitro: O=C(CC(F)(F)F)OC[N+](=O)[O-] | O=C([CH]C(F)(F)F)OC[N+](=O)[O-] + [H] | 4.351
hydroxymethyl: O=C(CC(F)(F)F)OCCO | O=C([CH]C(F)(F)F)OCCO + [H] | 4.353
trimethylsilyl: C[Si](C)(C)COC(=O)CC(F)(F)F | C[Si](C)(C)COC(=O)[CH]C(F)(F)F + [H] | 4.356
carboxy: O=C(O)COC(=O)CC(F)(F)F | O=C(O)COC(=O)[CH]C(F)(F)F + [H] | 4.359
acetyl: CC(=O)COC(=O)CC(F)(F)F | CC(=O)COC(=O)[CH]C(F)(F)F + [H] | 4.359
methoxycarbonyl: COC(=O)COC(=O)CC(F)(F)F | COC(=O)COC(=O)[CH]C(F)(F)F + [H] | 4.360
methoxy: COCOC(=O)CC(F)(F)F | COCOC(=O)[CH]C(F)(F)F + [H] | 4.362
methylsulfonyl: CS(=O)(=O)COC(=O)CC(F)(F)F | CS(=O)(=O)COC(=O)[CH]C(F)(F)F + [H] | 4.363
methylthio: CSCOC(=O)CC(F)(F)F | CSCOC(=O)[CH]C(F)(F)F + [H] | 4.363
formyl: O=CCOC(=O)CC(F)(F)F | O=CCOC(=O)[CH]C(F)(F)F + [H] | 4.368
acetoxy: CC(=O)OCOC(=O)CC(F)(F)F | CC(=O)OCOC(=O)[CH]C(F)(F)F + [H] | 4.381
carbamoyl: NC(=O)COC(=O)CC(F)(F)F | NC(=O)COC(=O)[CH]C(F)(F)F + [H] | 4.389
bromo: O=C(CC(F)(F)F)OCBr | O=C([CH]C(F)(F)F)OCBr + [H] | 4.414

Proton affinity

substituent: molecule | product | proton affinity (eV)
cyano: N#CN1CCC(O)CC1=O | N#CN1CCC(O)CC1=[OH+] | 8.694
trifluoromethyl: O=C1CC(O)CCN1C(F)(F)F | OC1CCN(C(F)(F)F)C(=[OH+])C1 | 8.963
nitro: O=C1CC(O)CCN1[N+](=O)[O-] | O=[N+]([O-])N1CCC(O)CC1=[OH+] | 8.978
carboxy: O=C(O)N1CCC(O)CC1=O | O=C(O)N1CCC(O)CC1=[OH+] | 9.011
formyl: O=CN1CCC(O)CC1=O | O=CN1CCC(O)CC1=[OH+] | 9.094
fluoro: O=C1CC(O)CCN1F | OC1CCN(F)C(=[OH+])C1 | 9.128
methylsulfonyl: CS(=O)(=O)N1CCC(O)CC1=O | CS(=O)(=O)N1CCC(O)CC1=[OH+] | 9.152
hydroxy: O=C1CC(O)CCN1O | OC1CCN(O)C(=[OH+])C1 | 9.219
chloro: O=C1CC(O)CCN1Cl | OC1CCN(Cl)C(=[OH+])C1 | 9.252
bromo: O=C1CC(O)CCN1Br | OC1CCN(Br)C(=[OH+])C1 | 9.310
ethynyl: C#CN1CCC(O)CC1=O | C#CN1CCC(O)CC1=[OH+] | 9.336
carbamoyl: NC(=O)N1CCC(O)CC1=O | NC(=O)N1CCC(O)CC1=[OH+] | 9.385
acetoxy: CC(=O)ON1CCC(O)CC1=O | CC(=O)ON1CCC(O)CC1=[OH+] | 9.401
acetyl: CC(=O)N1CCC(O)CC1=O | CC(=O)N1CCC(O)CC1=[OH+] | 9.417
vinyl: C=CN1CCC(O)CC1=O | C=CN1CCC(O)CC1=[OH+] | 9.419
acetamido: CC(=O)NN1CCC(O)CC1=O | CC(=O)NN1CCC(O)CC1=[OH+] | 9.433
hydroxymethyl: O=C1CC(O)CCN1CO | OCN1CCC(O)CC1=[OH+] | 9.444
H: O=C1CC(O)CCN1 | OC1CCNC(=[OH+])C1 | 9.457
mercapto: O=C1CC(O)CCN1S | OC1CCN(S)C(=[OH+])C1 | 9.482
methoxy: CON1CCC(O)CC1=O | CON1CCC(O)CC1=[OH+] | 9.590
methylthio: CSN1CCC(O)CC1=O | CSN1CCC(O)CC1=[OH+] | 9.612
amino: NN1CCC(O)CC1=O | NN1CCC(O)CC1=[OH+] | 9.662
methoxycarbonyl: COC(=O)N1CCC(O)CC1=O | COC(=O)N1CCC(O)CC1=[OH+] | 9.688
aminomethyl: NCN1CCC(O)CC1=O | NCN1CCC(O)CC1=[OH+] | 9.692
ethyl: CCN1CCC(O)CC1=O | CCN1CCC(O)CC1=[OH+] | 9.694
cyclopropyl: O=C1CC(O)CCN1C1CC1 | OC1CCN(C2CC2)C(=[OH+])C1 | 9.716
benzyl: O=C1CC(O)CCN1Cc1ccccc1 | OC1CCN(Cc2ccccc2)C(=[OH+])C1 | 9.719
isopropyl: CC(C)N1CCC(O)CC1=O | CC(C)N1CCC(O)CC1=[OH+] | 9.724
tert-butyl: CC(C)(C)N1CCC(O)CC1=O | CC(C)(C)N1CCC(O)CC1=[OH+] | 9.737
phenyl: O=C1CC(O)CCN1c1ccccc1 | OC1CCN(c2ccccc2)C(=[OH+])C1 | 9.812
dimethylamino: CN(C)N1CCC(O)CC1=O | CN(C)N1CCC(O)CC1=[OH+] | 9.934